Reaction enthalpies from bond strengths, computed (gas phase, 298.15 K, bond dissociation enthalpies in kcal/mol, ±0.5 kcal/mol)

N=C(CC=O)C(F)F + O (water) → O=CCO + N=CC(F)F
Broken: C-C in N=C(CC=O)C(F)F 84.1, O-H in O (water) 118.6
Formed: C-O in O=CCO 88.3, C-H in N=CC(F)F 97.6
ΔH = 202.7 - 185.9 = 16.8 kcal/mol